Enthalpies of isomers, calculated (gas phase, 298.15 K):

C13H15NO2 (±0.3 kcal/mol):

isomer: relative enthalpy (kcal/mol)
C=C(/C=C/C(C)C)c1ccc([N+](=O)[O-])cc1: 0.0
C=C(/C=C\C(C)C)c1ccc([N+](=O)[O-])cc1: 2.1

C16H24BrFN4OS (±0.3 kcal/mol):

Fc1nn[nH]c1O[C@@H]1CC[C@@H]2CC[C@H](Br)C[C@@H]2[C@@H]2SCNC[C@H]2C1: 0.0
Fc1nn[nH]c1O[C@@H]1CC[C@H]2CC[C@@H](Br)C[C@@H]2[C@@H]2SCNC[C@@H]2C1: 1.9
Fc1nn[nH]c1O[C@@H]1CC[C@@H]2CC[C@@H](Br)C[C@H]2[C@H]2SCNC[C@H]2C1: 3.3
Fc1nn[nH]c1O[C@@H]1CC[C@@H]2CC[C@@H](Br)C[C@@H]2[C@@H]2SCNC[C@H]2C1: 9.1

C10H9F4NO2 (±0.7 kcal/mol):

O=C(O)[C@@H](NCF)c1ccc(C(F)(F)F)cc1: 0.0
O=CN(COC(F)(F)F)Cc1ccc(F)cc1: 11.6
CC(=O)c1ccc([C@@H](F)COC(F)(F)F)nc1: 14.8

C13H25NO3 (±0.3 kcal/mol):

CC(=O)N[C@@H](CO)[C@@H]1CCC[C@H]([C@@H](C)CO)C1: 0.0
CC(=O)N[C@@H](CO)[C@H]1CCC[C@@H]([C@H](C)CO)C1: 0.5
CC(=O)N[C@@H](CO)[C@H]1CCC[C@H]([C@@H](C)CO)C1: 1.3
CC(=O)N[C@@H](CO)[C@@H]1CCC[C@@H]([C@@H](C)CO)C1: 2.5

C10H16N6O3 (±0.8 kcal/mol):

C[C@@]1(/C(N)=C/c2nnc[nH]2)CCN[C@@H]1N(O)C(=O)O: 0.0
CCO[C@@H](O)[C@H](CCCc1conn1)n1cnnn1: 47.1
NN[C@]1(C(=O)Oc2ccnnn2)CC[C@H](NO)CC1: 64.7
O=C[C@@H]1N[C@H](OCCNO)C[C@@H]1/C=C/n1cnnn1: 71.9

C13H14ClF (±0.2 kcal/mol):

Fc1ccc([C@@H]2C=CCC[C@H]2CCl)cc1: 0.0
Fc1ccc([C@@H]2C=CCC[C@@H]2CCl)cc1: 1.0

C5H8N2O (±0.18 kcal/mol):

N#CC/C=N/CCO: 0.0
N#CC/C=N\CCO: 2.8

C13H26OSi (±0.7 kcal/mol):

C[C@@H]1[C@H]2OCC[C@@]2(C)CC[C@H]1[Si](C)(C)C: 0.0
C[C@@H]1CO[C@@H]2CCC[C@H]([Si](C)(C)C)C[C@@H]12: 4.8
C[Si](C)(C)[C@@]12CCCCCC[C@@H]1OCC2: 14.5
CO[C@@]1([Si](C)(C)C)[C@H](C)CC[C@@H]2C[C@@]21C: 33.9
C=C[C@@H](OC/C=C/C(C)(C)C)[Si](C)(C)C: 36.0